Enthalpies of isomers, computed (gas phase, 298.15 K):

**C12H22N3O3PS (±1.3 kJ/mol)**

{"isomer": "CC(=O)NC[C@H](CCCO)COC[P@](C)c1cnns1", "delta_h_relative_to_the_lowest_isomer_listed_kj_per_mol": 1}
{"isomer": "CC(=O)NC[C@H](CCCO)COC[P@@](C)c1cnns1", "delta_h_relative_to_the_lowest_isomer_listed_kj_per_mol": 0}

**C4H9ClOS (±1.4 kJ/mol)**

{"isomer": "CC[C@H](Cl)[S@@](C)=O", "delta_h_relative_to_the_lowest_isomer_listed_kj_per_mol": 40}
{"isomer": "COCSCCCl", "delta_h_relative_to_the_lowest_isomer_listed_kj_per_mol": 39}
{"isomer": "C[C@H](Cl)C[S@](C)=O", "delta_h_relative_to_the_lowest_isomer_listed_kj_per_mol": 35}
{"isomer": "CSCOCCCl", "delta_h_relative_to_the_lowest_isomer_listed_kj_per_mol": 34}
{"isomer": "OCCCSCCl", "delta_h_relative_to_the_lowest_isomer_listed_kj_per_mol": 7}
{"isomer": "OCCSCCCl", "delta_h_relative_to_the_lowest_isomer_listed_kj_per_mol": 0}

**C16H22N6O (±1.4 kJ/mol)**

{"isomer": "CN(c1ncccn1)c1cc[nH]c1C(=O)N[C@H]1CCCC[C@@H]1N", "delta_h_relative_to_the_lowest_isomer_listed_kj_per_mol": 9}
{"isomer": "CN(c1ncccn1)c1cc[nH]c1C(=O)N[C@H]1CCCC[C@H]1N", "delta_h_relative_to_the_lowest_isomer_listed_kj_per_mol": 0}

**C13H11N7O4 (±1.4 kJ/mol)**

{"isomer": "N#Cc1nncn1C(=O)[C@H](C(=O)O)C(=O)[C@@H]1CCc2[nH]nnc2C1", "delta_h_relative_to_the_lowest_isomer_listed_kj_per_mol": 6}
{"isomer": "N#Cc1nncn1C(=O)[C@H](C(=O)O)C(=O)[C@H]1CCc2[nH]nnc2C1", "delta_h_relative_to_the_lowest_isomer_listed_kj_per_mol": 0}

**C6H11NO2S (±0.8 kJ/mol)**

{"isomer": "COC[C@H](C#N)C[S@](C)=O", "delta_h_relative_to_the_lowest_isomer_listed_kj_per_mol": 3}
{"isomer": "COC[C@H](C#N)C[S@@](C)=O", "delta_h_relative_to_the_lowest_isomer_listed_kj_per_mol": 0}

**C8H14ClNO (±2 kJ/mol)**

{"isomer": "CC[C@]1(/C=N/O)CC[C@H](Cl)C1", "delta_h_relative_to_the_lowest_isomer_listed_kj_per_mol": 175}
{"isomer": "C=C[C@H]1CCO[C@@]1(Cl)N(C)C", "delta_h_relative_to_the_lowest_isomer_listed_kj_per_mol": 136}
{"isomer": "NC[C@]12CCC[C@H]1[C@@H](Cl)CO2", "delta_h_relative_to_the_lowest_isomer_listed_kj_per_mol": 51}
{"isomer": "NC[C@]1(Cl)OC[C@@H]2CCC[C@@H]21", "delta_h_relative_to_the_lowest_isomer_listed_kj_per_mol": 40}
{"isomer": "CC(C)[C@H]1C[C@H](Cl)N(C=O)C1", "delta_h_relative_to_the_lowest_isomer_listed_kj_per_mol": 0}

**C6H7ClO3 (±0.8 kJ/mol)**

{"isomer": "O=C(O)CCC(=O)/C=C\\Cl", "delta_h_relative_to_the_lowest_isomer_listed_kj_per_mol": 10}
{"isomer": "O=C(O)CCC(=O)/C=C/Cl", "delta_h_relative_to_the_lowest_isomer_listed_kj_per_mol": 0}

**C13H18O (±1 kJ/mol)**

{"isomer": "O[C@@H]1CC[C@H](Cc2ccccc2)CC1", "delta_h_relative_to_the_lowest_isomer_listed_kj_per_mol": 1}
{"isomer": "O[C@@H]1CC[C@@H](Cc2ccccc2)CC1", "delta_h_relative_to_the_lowest_isomer_listed_kj_per_mol": 0}